A relaxed molecule: calculated positions (bohr); atoms in the order of the SMILES, hydrogens last

atom  x (bohr)  y (bohr)  z (bohr)
N1    13.578    1.514     0.952
C2    11.432    1.840     1.234
C3    8.776     2.243     1.587
C4    7.102     1.842     -0.415
C5    4.537     2.225     -0.059
C6    3.597     3.025     2.274
C7    0.797     3.465     2.620
C8    -0.760    1.250     1.789
C9    -2.451    1.358     -0.090
C10   -4.018    -0.712    -1.047
C11   -3.783    -3.216    -0.226
C12   -5.310    -5.110    -1.186
C13   -7.135    -4.573    -3.022
N14   -8.743    -6.465    -3.905
C15   -7.386    -2.085    -3.857
C16   -5.845    -0.201    -2.881
C17   5.287     3.413     4.255
C18   7.862     3.030     3.929
H19   7.822     1.228     -2.225
H20   3.237     1.890     -1.602
H21   0.440     3.881     4.610
H22   0.229     5.133     1.544
H23   -0.425    -0.511    2.782
H24   -2.730    3.166     -1.024
H25   -2.380    -3.703    1.175
H26   -5.095    -7.029    -0.516
H27   -9.488    -6.126    -5.622
H28   -8.025    -8.223    -3.794
H29   -8.793    -1.629    -5.269
H30   -6.067    1.716     -3.558
H31   4.584     4.023     6.075
H32   9.163     3.331     5.474

Bonds of each atom but hydrogen, with their lengths:
N1: C2 2.189
C2: N1 2.189, C3 2.709
C3: C2 2.709, C4 2.640, C18 2.634
C4: C3 2.640, C5 2.618, H19 2.042
C5: C4 2.618, C6 2.639, H20 2.045
C6: C5 2.639, C7 2.855, C17 2.633
C7: C6 2.855, C8 2.832, H21 2.064, H22 2.065
C8: C7 2.832, C9 2.530, H23 2.049
C9: C8 2.530, C10 2.767, H24 2.054
C10: C9 2.767, C11 2.646, C16 2.639
C11: C10 2.646, C12 2.615, H25 2.042
C12: C11 2.615, C13 2.644, H26 2.044
C13: C12 2.644, N14 2.635, C15 2.636
N14: C13 2.635, H27 1.902, H28 1.902
C15: C13 2.636, C16 2.622, H29 2.045
C16: C10 2.639, C15 2.622, H30 2.045
C17: C6 2.633, C18 2.624, H31 2.044
C18: C3 2.634, C17 2.624, H32 2.042

Double bond: C8=C9
Triple bond: N1#C2
Aromatic bonds: C3:C4, C3:C18, C4:C5, C5:C6, C6:C17, C10:C11, C10:C16, C11:C12, C12:C13, C13:C15, C15:C16, C17:C18

SMILES: N#Cc1ccc(C/C=C/c2ccc(N)cc2)cc1